## Bond lengths and angles of CC(C)(C)[C@@H]1CCC[C@@H](C=O)O1, calculated (isolated molecules, atoms numbered as in the SMILES, hydrogens last)

| bond | length (Å) |
| --- | --- |
| C1-C2 | 1.528 |
| C2-C3 | 1.529 |
| C2-C4 | 1.527 |
| C2-C5 | 1.534 |
| C5-C6 | 1.521 |
| C6-C7 | 1.526 |
| C7-C8 | 1.523 |
| C8-C9 | 1.519 |
| C9-C10 | 1.521 |
| C10=O11 | 1.206 |
| C9-O12 | 1.416 |
| O12-C5 | 1.431 |

| angle | value (degrees) |
| --- | --- |
| C1-C2-C3 | 108.7 |
| C1-C2-C4 | 109.7 |
| C1-C2-C5 | 109.3 |
| C3-C2-C4 | 109.3 |
| C3-C2-C5 | 108.5 |
| C4-C2-C5 | 111.3 |
| C2-C5-C6 | 116.3 |
| C2-C5-O12 | 107.2 |
| C6-C5-O12 | 109.8 |
| C5-C6-C7 | 109.8 |
| C6-C7-C8 | 110.2 |
| C7-C8-C9 | 110.5 |
| C8-C9-C10 | 113.4 |
| C8-C9-O12 | 113.0 |